Conformers (calculated, isolated molecules, atoms numbered as in the SMILES, hydrogens last, ±0.1 kcal/mol):

**C#C[C@H]1C[C@H]2C[C@@H](NN)[C@H]2C1**

conformer: shape | relative energy (kcal/mol)
1: C6-C7-N8-N9 171°; C7-N8-N9-H21 -30° | 0.00
2: C6-C7-N8-N9 167°; C7-N8-N9-H21 86° | 1.49
3: C6-C7-N8-N9 -62°; C7-N8-N9-H21 31° | 2.38
4: C6-C7-N8-N9 179°; C7-N8-N9-H21 -157° | 2.60
5: C6-C7-N8-N9 -71°; C7-N8-N9-H21 -31° | 3.00

**CO[C@H]1NCCC[C@H]1Oc1ncnc2cc(Br)ccc12**

1: C1-O2-C3-N4 143°; C7-C8-O9-C10 -159°; C8-O9-C10-N11 0°; O2 on C3 axial; O9 on C8 equatorial | 0.00
2: C1-O2-C3-N4 136°; C7-C8-O9-C10 -85°; C8-O9-C10-N11 -3°; O2 on C3 axial; O9 on C8 equatorial | 0.62
3: C1-O2-C3-N4 67°; C7-C8-O9-C10 -137°; C8-O9-C10-N11 13°; O2 on C3 equatorial; O9 on C8 axial | 1.68
4: C1-O2-C3-N4 153°; C7-C8-O9-C10 -144°; C8-O9-C10-N11 11°; O2 on C3 equatorial; O9 on C8 axial | 3.16
5: C1-O2-C3-N4 172°; C7-C8-O9-C10 -86°; C8-O9-C10-N11 1°; O2 on C3 equatorial; O9 on C8 axial | 3.22

**CO[C@H]1NCCC[C@@H]1Oc1ncnc2cc(Br)ccc12**

1: C1-O2-C3-N4 66°; C7-C8-O9-C10 156°; C8-O9-C10-N11 1°; O2 on C3 axial; O9 on C8 axial | 0.00
2: C1-O2-C3-N4 71°; C7-C8-O9-C10 86°; C8-O9-C10-N11 -3°; O2 on C3 equatorial; O9 on C8 equatorial | 0.59
3: C1-O2-C3-N4 72°; C7-C8-O9-C10 136°; C8-O9-C10-N11 -12°; O2 on C3 equatorial; O9 on C8 equatorial | 1.26
4: C1-O2-C3-N4 143°; C7-C8-O9-C10 85°; C8-O9-C10-N11 -1°; O2 on C3 equatorial; O9 on C8 equatorial | 2.37
5: C1-O2-C3-N4 75°; C7-C8-O9-C10 133°; C8-O9-C10-N11 -12°; O2 on C3 equatorial; O9 on C8 equatorial | 3.37

**CC[C@H](N)c1n[nH]c(C(=O)O[C@@H](F)N(C)C)c1C(C)C**

1: C1-C2-C3-N4 -61°; C2-C3-N4-H27 -179°; C2-C3-C5-N6 -111°; N7-C8-C9-O10 178°; C8-C9-O11-C12 -178° | 0.00
2: C1-C2-C3-N4 -176°; C2-C3-N4-H27 -65°; C2-C3-C5-N6 -116°; N7-C8-C9-O10 -1°; C8-C9-O11-C12 179° | 0.44
3: C1-C2-C3-N4 -65°; C2-C3-N4-H27 173°; C2-C3-C5-N6 79°; N7-C8-C9-O10 -178°; C8-C9-O11-C12 -176° | 0.72
4: C1-C2-C3-N4 -176°; C2-C3-N4-H27 -64°; C2-C3-C5-N6 -116°; N7-C8-C9-O10 0°; C8-C9-O11-C12 -177° | 0.92
5: C1-C2-C3-N4 58°; C2-C3-N4-H27 -75°; C2-C3-C5-N6 84°; N7-C8-C9-O10 180°; C8-C9-O11-C12 -177° | 1.60

**COCC(C)(C)[C@H]1CC[C@H]2[C@H](C(=O)OC)[C@H](C(C)C)C[C@@H]2NC1**

1: C1-O2-C3-C4 -178°; O2-C3-C4-C5 63°; C3-C4-C7-C8 70°; C10-C11-C12-O13 -55°; C11-C12-O14-C15 180° | 0.00
2: C1-O2-C3-C4 -178°; O2-C3-C4-C5 -165°; C3-C4-C7-C8 -56°; C10-C11-C12-O13 -57°; C11-C12-O14-C15 -179° | 0.34
3: C1-O2-C3-C4 -179°; O2-C3-C4-C5 -163°; C3-C4-C7-C8 -176°; C10-C11-C12-O13 -16°; C11-C12-O14-C15 178° | 0.83
4: C1-O2-C3-C4 -179°; O2-C3-C4-C5 -178°; C3-C4-C7-C8 -62°; C10-C11-C12-O13 116°; C11-C12-O14-C15 180° | 1.18
5: C1-O2-C3-C4 -178°; O2-C3-C4-C5 66°; C3-C4-C7-C8 -175°; C10-C11-C12-O13 -57°; C11-C12-O14-C15 -180° | 1.20

**COCC(C)(C)[C@H]1CC[C@H]2[C@H](C(=O)OC)[C@@H](C(C)C)C[C@H]2NC1**

1: C1-O2-C3-C4 -179°; O2-C3-C4-C5 69°; C3-C4-C7-C8 -46°; C10-C11-C12-O13 -73°; C11-C12-O14-C15 -178°; hydrogen bond N22-H···O2 2.05 Å | 0.00
2: C1-O2-C3-C4 179°; O2-C3-C4-C5 62°; C3-C4-C7-C8 -47°; C10-C11-C12-O13 -72°; C11-C12-O14-C15 -178° | 0.03
3: C1-O2-C3-C4 179°; O2-C3-C4-C5 179°; C3-C4-C7-C8 65°; C10-C11-C12-O13 108°; C11-C12-O14-C15 178° | 0.15
4: C1-O2-C3-C4 -177°; O2-C3-C4-C5 68°; C3-C4-C7-C8 170°; C10-C11-C12-O13 -49°; C11-C12-O14-C15 178° | 0.60
5: C1-O2-C3-C4 -178°; O2-C3-C4-C5 -55°; C3-C4-C7-C8 -175°; C10-C11-C12-O13 -70°; C11-C12-O14-C15 -179° | 2.00